## Computed conformers (isolated molecules, atoms numbered as in the SMILES, hydrogens last, from a machine-learned potential, ±0.004 eV)

### C=C[C@@H](S/C=C/F)c1ccc(N)cc1

conformer: shape | ΔE (eV)
1: C1-C2-C3-S4 110°; C2-C3-S4-C5 -60°; C3-S4-C5-C6 -121°; C2-C3-C8-C9 -58°; C10-C11-N12-H23 -27° | 0.000
2: C1-C2-C3-S4 109°; C2-C3-S4-C5 173°; C3-S4-C5-C6 121°; C2-C3-C8-C9 118°; C10-C11-N12-H23 -27° | 0.018
3: C1-C2-C3-S4 108°; C2-C3-S4-C5 173°; C3-S4-C5-C6 121°; C2-C3-C8-C9 122°; C10-C11-N12-H23 -157° | 0.018
4: C1-C2-C3-S4 116°; C2-C3-S4-C5 68°; C3-S4-C5-C6 95°; C2-C3-C8-C9 157°; C10-C11-N12-H23 27° | 0.068

### C=C[C@@H](S/C=C\F)c1ccc(N)cc1

1: C1-C2-C3-S4 115°; C2-C3-S4-C5 -59°; C3-S4-C5-C6 -160°; C2-C3-C8-C9 117°; C10-C11-N12-H23 25° | 0.000
2: C1-C2-C3-S4 109°; C2-C3-S4-C5 173°; C3-S4-C5-C6 157°; C2-C3-C8-C9 114°; C10-C11-N12-H23 -26° | 0.020
3: C1-C2-C3-S4 1°; C2-C3-S4-C5 74°; C3-S4-C5-C6 -149°; C2-C3-C8-C9 153°; C10-C11-N12-H23 27° | 0.034
4: C1-C2-C3-S4 -129°; C2-C3-S4-C5 -179°; C3-S4-C5-C6 41°; C2-C3-C8-C9 114°; C10-C11-N12-H23 26° | 0.038

### C=C[C@@H](S/C=C/F)c1ccncc1

1: C1-C2-C3-S4 111°; C2-C3-S4-C5 -62°; C3-S4-C5-C6 -121°; C2-C3-C8-C9 116° | 0.000
2: C1-C2-C3-S4 111°; C2-C3-S4-C5 173°; C3-S4-C5-C6 119°; C2-C3-C8-C9 117° | 0.014
3: C1-C2-C3-S4 109°; C2-C3-S4-C5 179°; C3-S4-C5-C6 -110°; C2-C3-C8-C9 -60° | 0.021
4: C1-C2-C3-S4 122°; C2-C3-S4-C5 74°; C3-S4-C5-C6 -117°; C2-C3-C8-C9 172° | 0.032
5: C1-C2-C3-S4 117°; C2-C3-S4-C5 63°; C3-S4-C5-C6 101°; C2-C3-C8-C9 -30° | 0.054

### C=C[C@@H](S/C=C/N(C)C)C(C)=O

1: C1-C2-C3-S4 110°; C2-C3-S4-C5 55°; C3-S4-C5-C6 94°; C5-C6-N7-C8 151°; C2-C3-C10-C11 153° | 0.000
2: C1-C2-C3-S4 109°; C2-C3-S4-C5 56°; C3-S4-C5-C6 98°; C5-C6-N7-C8 10°; C2-C3-C10-C11 153° | 0.000
3: C1-C2-C3-S4 103°; C2-C3-S4-C5 -75°; C3-S4-C5-C6 97°; C5-C6-N7-C8 9°; C2-C3-C10-C11 151° | 0.038
4: C1-C2-C3-S4 106°; C2-C3-S4-C5 -67°; C3-S4-C5-C6 -104°; C5-C6-N7-C8 151°; C2-C3-C10-C11 153° | 0.064

### C=C[C@@H](S/C=C\N(C)C)C(C)=O

1: C1-C2-C3-S4 122°; C2-C3-S4-C5 -172°; C3-S4-C5-C6 55°; C5-C6-N7-C8 179°; C2-C3-C10-C11 -44° | 0.000
2: C1-C2-C3-S4 106°; C2-C3-S4-C5 49°; C3-S4-C5-C6 110°; C5-C6-N7-C8 158°; C2-C3-C10-C11 152° | 0.000
3: C1-C2-C3-S4 107°; C2-C3-S4-C5 -66°; C3-S4-C5-C6 -49°; C5-C6-N7-C8 178°; C2-C3-C10-C11 159° | 0.006
4: C1-C2-C3-S4 -1°; C2-C3-S4-C5 -167°; C3-S4-C5-C6 72°; C5-C6-N7-C8 24°; C2-C3-C10-C11 -50° | 0.041
5: C1-C2-C3-S4 112°; C2-C3-S4-C5 171°; C3-S4-C5-C6 52°; C5-C6-N7-C8 47°; C2-C3-C10-C11 117° | 0.042

### C=C[C@@H](S/C=C/N(C)C)C1CCC1

1: C1-C2-C3-S4 113°; C2-C3-S4-C5 -62°; C3-S4-C5-C6 -116°; C5-C6-N7-C8 -9°; C2-C3-C10-C11 170° | 0.000
2: C1-C2-C3-S4 108°; C2-C3-S4-C5 -70°; C3-S4-C5-C6 97°; C5-C6-N7-C8 -150°; C2-C3-C10-C11 171° | 0.006
3: C1-C2-C3-S4 121°; C2-C3-S4-C5 71°; C3-S4-C5-C6 -109°; C5-C6-N7-C8 -9°; C2-C3-C10-C11 70° | 0.035
4: C1-C2-C3-S4 113°; C2-C3-S4-C5 -61°; C3-S4-C5-C6 -111°; C5-C6-N7-C8 -149°; C2-C3-C10-C11 -55° | 0.051